# Conformers of COc1ccc(COCOCCCl)cc1 (calculated, gas phase, atoms numbered as in the SMILES, hydrogens last, from a machine-learned potential, ±0.4 kJ/mol)

| conformer | shape | energy above the lowest (kJ/mol) |
| --- | --- | --- |
| 1 | C1-O2-C3-C4 -1°; C5-C6-C7-O8 66°; C6-C7-O8-C9 63°; C7-O8-C9-O10 64°; O8-C9-O10-C11 64° | 0.0 |
| 2 | C1-O2-C3-C4 179°; C5-C6-C7-O8 63°; C6-C7-O8-C9 62°; C7-O8-C9-O10 64°; O8-C9-O10-C11 71° | 2.3 |
| 3 | C1-O2-C3-C4 0°; C5-C6-C7-O8 -48°; C6-C7-O8-C9 -173°; C7-O8-C9-O10 70°; O8-C9-O10-C11 66° | 2.9 |
| 4 | C1-O2-C3-C4 180°; C5-C6-C7-O8 70°; C6-C7-O8-C9 -173°; C7-O8-C9-O10 68°; O8-C9-O10-C11 64° | 3.6 |
| 5 | C1-O2-C3-C4 -1°; C5-C6-C7-O8 114°; C6-C7-O8-C9 -91°; C7-O8-C9-O10 60°; O8-C9-O10-C11 66° | 4.5 |